Proton affinities (calculated, isolated molecules, 298.15 K, from a machine-learned potential, ±0.02 eV)

**Nc1cccc2ccc(S)cc12**

ion formed	atom	proton affinity (eV)
[NH3+]c1cccc2ccc(S)cc12	N	9.227
Nc1cccc2ccc([SH2+])cc12	S	8.349

**C#CCC(CC=O)OC(F)(F)F**

ion formed	atom	proton affinity (eV)
C#CCC(CC=[OH+])OC(F)(F)F	O	8.405

**CSC1CCCN1C**

ion formed	atom	proton affinity (eV)
CSC1CCC[NH+]1C	N	9.910

**NS(=O)(=O)C1([N+](=O)[O-])CC(O)NCC1(F)C(=O)Cc1nn[nH]n1**

ion formed	atom	proton affinity (eV)
NS(=O)(=O)C1([N+](=O)[O-])CC(O)NCC1(F)C(=O)Cc1n[nH]n[nH+]1	N	9.485
NS(=O)(=O)C1([N+](=O)[O-])CC(O)[NH2+]CC1(F)C(=O)Cc1nn[nH]n1	N	9.355
NS(=O)(=O)C1([N+](=O)[O-])CC(O)NCC1(F)C(=O)Cc1nn[nH][nH+]1	N	8.580
NS(=O)(=O)C1([N+](=O)[O-])CC(O)NCC1(F)C(=[OH+])Cc1nn[nH]n1	O	8.553
NS(=O)(=O)C1([N+](=O)[O-])CC(O)NCC1(F)C(=O)Cc1n[nH][nH+]n1	N	8.162

**COC(CSC)(OC)c1ccccc1**

ion formed	atom	proton affinity (eV)
COC(C[SH+]C)(OC)c1ccccc1	S	9.071
COC(CSC)([OH+]C)c1ccccc1	O	9.000

**COC1CC(Br)C(=O)O1**

ion formed	atom	proton affinity (eV)
COC1CC(Br)C(=[OH+])O1	O	8.679
C[OH+]C1CC(Br)C(=O)O1	O	8.012

**NC(C(=O)OCCl)[N+](=O)[O-]**

ion formed	atom	proton affinity (eV)
[NH3+]C(C(=O)OCCl)[N+](=O)[O-]	N	8.545
NC(C(=[OH+])OCCl)[N+](=O)[O-]	O	8.091

**C=CNC(C=C)SC**

ion formed	atom	proton affinity (eV)
C=C[NH2+]C(C=C)SC	N	9.307

**ON=Cc1cncnn1**

ion formed	atom	proton affinity (eV)
ON=Cc1cnc[nH+]n1	N	9.112
ON=Cc1cncn[nH+]1	N	9.066
O[NH+]=Cc1cncnn1	N	8.794
ON=Cc1c[nH+]cnn1	N	8.694